# Computed tautomers (gas phase, 298.15 K, ±0.018 eV)

| tautomer A | tautomer B | ΔH (A to B) (eV) | ΔG (A to B) (eV) |
| --- | --- | --- | --- |
| OC=C1CCC(Cl)CC1 | O=CC1CCC(Cl)CC1 | -0.336 | -0.331 |